Conformers (calculated, isolated molecules, atoms numbered as in the SMILES, hydrogens last, machine-learned potential, ±0.1 kcal/mol)

**CC(C)CCCCN**

| conformer | shape | relative energy (kcal/mol) |
| --- | --- | --- |
| 1 | C1-C2-C4-C5 -175°; C2-C4-C5-C6 175°; C4-C5-C6-C7 180°; C5-C6-C7-N8 180°; C6-C7-N8-H24 -58° | 0.00 |
| 2 | C1-C2-C4-C5 61°; C2-C4-C5-C6 175°; C4-C5-C6-C7 180°; C5-C6-C7-N8 64°; C6-C7-N8-H24 -176° | 0.23 |
| 3 | C1-C2-C4-C5 -179°; C2-C4-C5-C6 59°; C4-C5-C6-C7 174°; C5-C6-C7-N8 180°; C6-C7-N8-H24 -58° | 0.27 |
| 4 | C1-C2-C4-C5 -179°; C2-C4-C5-C6 60°; C4-C5-C6-C7 175°; C5-C6-C7-N8 -179°; C6-C7-N8-H24 -179° | 0.36 |
| 5 | C1-C2-C4-C5 -62°; C2-C4-C5-C6 -170°; C4-C5-C6-C7 -61°; C5-C6-C7-N8 -57°; C6-C7-N8-H24 179° | 0.38 |

**CC(C)CCCS**

| conformer | shape | relative energy (kcal/mol) |
| --- | --- | --- |
| 1 | C1-C2-C4-C5 174°; C2-C4-C5-C6 -175°; C4-C5-C6-S7 -179°; C5-C6-S7-H21 -62° | 0.00 |
| 2 | C1-C2-C4-C5 -62°; C2-C4-C5-C6 -172°; C4-C5-C6-S7 -67°; C5-C6-S7-H21 70° | 0.11 |
| 3 | C1-C2-C4-C5 -58°; C2-C4-C5-C6 -56°; C4-C5-C6-S7 -63°; C5-C6-S7-H21 69° | 0.12 |
| 4 | C1-C2-C4-C5 -175°; C2-C4-C5-C6 175°; C4-C5-C6-S7 -65°; C5-C6-S7-H21 -65° | 0.24 |
| 5 | C1-C2-C4-C5 -180°; C2-C4-C5-C6 57°; C4-C5-C6-S7 59°; C5-C6-S7-H21 61° | 0.24 |

**CC(C)CCCS(C)(=O)=O**

| conformer | shape | relative energy (kcal/mol) |
| --- | --- | --- |
| 1 | C1-C2-C4-C5 175°; C2-C4-C5-C6 -176°; C4-C5-C6-S7 -180°; C5-C6-S7-C8 -180° | 0.00 |
| 2 | C1-C2-C4-C5 -174°; C2-C4-C5-C6 175°; C4-C5-C6-S7 175°; C5-C6-S7-C8 65° | 0.14 |
| 3 | C1-C2-C4-C5 56°; C2-C4-C5-C6 59°; C4-C5-C6-S7 172°; C5-C6-S7-C8 65° | 0.32 |
| 4 | C1-C2-C4-C5 57°; C2-C4-C5-C6 54°; C4-C5-C6-S7 65°; C5-C6-S7-C8 168° | 0.39 |
| 5 | C1-C2-C4-C5 -176°; C2-C4-C5-C6 171°; C4-C5-C6-S7 71°; C5-C6-S7-C8 169° | 0.73 |

**CC(C)CCC[N+](=O)[O-]**

| conformer | shape | relative energy (kcal/mol) |
| --- | --- | --- |
| 1 | C1-C2-C4-C5 175°; C2-C4-C5-C6 -176°; C4-C5-C6-N7 62°; C5-C6-N7-O8 -122° | 0.00 |
| 2 | C1-C2-C4-C5 58°; C2-C4-C5-C6 57°; C4-C5-C6-N7 57°; C5-C6-N7-O8 -112° | 0.00 |
| 3 | C1-C2-C4-C5 -63°; C2-C4-C5-C6 -176°; C4-C5-C6-N7 -62°; C5-C6-N7-O8 120° | 0.03 |
| 4 | C1-C2-C4-C5 175°; C2-C4-C5-C6 -175°; C4-C5-C6-N7 -180°; C5-C6-N7-O8 -88° | 0.45 |
| 5 | C1-C2-C4-C5 57°; C2-C4-C5-C6 59°; C4-C5-C6-N7 176°; C5-C6-N7-O8 88° | 0.69 |